## Enthalpies of isomers of C14H20N2O4 (computed, gas phase, 298.15 K, ±0.3 kcal/mol)

isomer: relative enthalpy (kcal/mol)
C#C[C@@]1(OCc2nnoc2OC)CC[C@H](OCC)CC1: 0.0
C#C[C@@]1(OCc2nnoc2OC)CC[C@@H](OCC)CC1: 0.5